**Computed conformers of C[Si](C)(C)[C@H]1C(=O)NC(=O)[C@H]1CC#N (isolated molecules, atoms numbered as in the SMILES, hydrogens last, from a machine-learned potential, ±0.1 kcal/mol)**

conformer: shape, relative energy (kcal/mol)
1: C1-Si2-C5-C6 -57°; C9-C11-C12-C13 -167°, 0.00
2: C1-Si2-C5-C6 -167°; C9-C11-C12-C13 56°, 1.19
3: C1-Si2-C5-C6 -58°; C9-C11-C12-C13 55°, 2.40
4: C1-Si2-C5-C6 -56°; C9-C11-C12-C13 -72°, 2.70
5: C1-Si2-C5-C6 51°; C9-C11-C12-C13 -164°, 2.98